Geometry (computed, isolated molecules, Å, at the energy minimum)

**c1ccc(CO[C@@H]2CC[C@@H]3CSCC[C@@H]3C2)nc1, C15H21NOS**

Rotational constants (GHz): 0.981, 0.163, 0.149

39
c1ccc(CO[C@@H]2CC[C@@H]3CSCC[C@@H]3C2)nc1
C -2.3851 -1.6065 -0.3077
H 5.6315 2.8506 -0.7698
C -3.1336 -1.9103 0.9888
C 4.5675 2.7918 -0.5949
H -0.6624 -0.5330 1.4115
H 0.7424 0.5021 -1.0085
C 4.0379 1.9560 0.3802
O -0.1584 1.5908 0.4896
H -4.1985 -1.7227 0.8487
H -0.5086 -1.9373 -1.2687
H 4.6855 1.3433 0.9917
H -1.1621 -0.0270 -2.2487
C -1.3907 0.5082 -1.3246
N 2.3642 3.5317 -1.1979
H 0.8664 -1.0520 0.7249
H -0.8751 -2.8847 2.4349
H -2.8222 -2.2274 -1.0939
C 3.6906 3.5586 -1.3505
H -3.4953 0.0061 -1.2534
C -0.5549 -3.3094 0.3264
H 0.5322 -3.4042 0.4026
H -0.0756 2.9628 -1.0788
H 4.0649 4.2209 -2.1205
H -2.7826 0.4385 0.2846
H -1.5969 1.5406 -1.6079
H 0.0884 3.5845 0.5617
S -2.9841 -3.6109 1.5670
H 2.1989 1.2951 1.3036
H -2.7920 -1.2469 1.7869
C -2.6004 -0.1130 -0.6419
C 2.6625 1.9242 0.5578
H -0.8948 -4.5987 2.0265
C -1.1832 -3.6084 1.6774
H -0.8976 -4.0700 -0.3784
C -0.1683 0.4736 -0.4004
C 1.8654 2.7277 -0.2546
C -0.8782 -1.9251 -0.2385
C 0.3629 2.7610 -0.0982
C -0.1605 -0.7806 0.4732

**c1ccc(CO[C@@H]2CC[C@@H]3CSCC[C@H]3C2)nc1, C15H21NOS**

Rotational constants (GHz): 0.813, 0.163, 0.160

39
c1ccc(CO[C@@H]2CC[C@@H]3CSCC[C@H]3C2)nc1
H -1.8818 5.1153 3.0583
S -0.2936 -2.7557 -3.9149
N -1.2601 3.2318 2.5301
H -2.4321 -3.3522 -3.1549
C 0.8985 4.4583 1.2649
H 2.8389 -1.6901 -1.0796
H 0.3044 -1.3321 2.3613
H 1.4825 2.4377 0.7604
C -1.5379 -3.0315 -2.6231
H 1.9202 -0.2000 -0.8970
H -0.5945 0.6896 2.9687
H -0.7718 -2.7068 0.6473
H -1.2263 -3.8517 -1.9759
H 1.8669 -1.9681 -3.3329
H 1.7364 4.9313 0.7728
C -0.7469 -1.6224 0.4967
H -2.6603 -1.9378 -1.1599
C -0.3297 2.5104 1.8968
H -0.5109 -0.2203 -1.0808
C 0.4144 -1.0495 1.3070
C -0.5932 -1.3080 -0.9887
H 0.0015 6.2967 1.9524
C -1.1153 4.5575 2.5357
C 0.7314 -1.8923 -1.4935
C 0.7658 3.0759 1.2527
H -1.6973 -1.2353 0.8692
H 0.7367 -2.9705 -1.2918
H -2.1002 -0.9835 -2.5209
H 1.8086 -2.6253 0.9570
C 1.7473 -1.5492 0.7750
H 2.5514 -1.0736 1.3369
O 0.4652 0.3711 1.2238
C -0.0599 5.2189 1.9192
C 0.8679 -1.6962 -2.9935
H 0.6951 -0.6491 -3.2498
H -1.5457 0.8272 1.4876
C -1.8072 -1.7679 -1.8220
C 1.8940 -1.2780 -0.7198
C -0.5624 1.0257 1.9253

**c1ccc(CO[C@@H]2CC[C@H]3CSCC[C@@H]3C2)nc1, C15H21NOS**

Rotational constants (GHz): 1.391, 0.125, 0.117

39
c1ccc(CO[C@@H]2CC[C@H]3CSCC[C@@H]3C2)nc1
C -1.8490 2.2192 -2.3853
H -1.6690 -0.8468 0.9252
H -1.7054 5.5071 -1.6376
C 1.6441 -1.1622 1.2802
H 4.0308 -2.3970 2.0738
C -2.7273 4.6234 -3.3107
H 1.6430 0.7943 0.3589
C -1.5041 3.3691 -1.6832
C 2.6496 -0.7588 2.3553
H 0.0819 -1.7591 2.6162
H 0.4799 -0.6873 -1.2172
N -2.5951 2.2338 -3.4948
H -0.9019 3.2885 -0.7922
C 0.6327 -2.1998 1.7769
H 0.1862 -3.0312 -0.1512
H 4.1706 -1.6071 3.6431
C 1.3177 -3.4660 2.2745
H -0.7793 0.4162 -2.7418
C -0.0654 -0.2747 -0.3555
C 3.4625 -1.9306 2.8816
H -3.6208 3.3995 -4.8376
O -0.6802 0.9428 -0.7476
H 3.3312 -0.0116 1.9385
H 0.3734 0.5553 1.5536
C -1.4030 0.8514 -1.9515
C -1.0722 -1.3061 0.1326
H 2.2022 -1.6245 0.4535
H -1.0872 -3.2669 1.0314
H 0.5790 -4.1890 2.6219
C -3.0187 3.4180 -3.9380
C -0.3565 -2.5429 0.6654
H -2.2893 0.2189 -1.8486
C -1.9547 4.5934 -2.1586
H -1.7545 -1.5888 -0.6697
S 2.4275 -3.1828 3.6683
H 2.1190 -0.2874 3.1865
H 1.8790 -3.9316 1.4597
H -3.0992 5.5526 -3.7167
C 0.9223 0.0691 0.7409

**c1ccc(CO[C@@H]2CC[C@@H]3OCNCC[C@@H]3C2)cc1, C16H23NO2**

Rotational constants (GHz): 0.906, 0.174, 0.161

42
c1ccc(CO[C@@H]2CC[C@@H]3OCNCC[C@@H]3C2)cc1
H 4.1536 -2.5541 -0.8293
H 3.2947 0.8474 -0.4835
C 2.4153 0.2121 -0.6147
H 1.2467 1.7674 -1.5004
H 1.7601 -0.5267 2.7251
H -2.4897 -0.0086 -2.2721
C 0.3831 -0.7447 0.4901
H -5.3147 2.8117 2.0075
H -0.2065 -0.7737 1.4085
H -4.0401 1.7778 -1.9484
H -2.9593 -0.7126 1.3485
C 1.5413 0.7422 -1.7416
C -4.0756 1.5592 -0.8881
C -3.4692 0.1624 0.9695
H -4.1640 0.8066 2.8921
H 1.2624 1.1566 0.8952
H 0.6862 -1.7673 0.2561
C 2.4434 -0.2983 1.9024
H -0.8678 0.7643 -0.3621
H 4.8721 -0.9854 -1.2872
C -2.7333 -0.5287 -1.3397
C -4.7567 2.4149 -0.0273
H 2.1257 0.7777 -2.6613
O 2.8250 -1.1033 -0.9976
H 3.8419 -1.7475 2.6192
H -3.3992 -1.3549 -1.5910
C -3.4327 0.4252 -0.3995
N 4.4214 -1.1116 0.7244
C -4.7907 2.1463 1.3358
C 1.6150 0.1384 0.6922
H -0.3225 0.2871 -2.7299
C 0.3006 -0.1260 -1.9350
H 0.5978 -1.1320 -2.2338
C 3.3720 -1.4863 1.6711
C 4.1294 -1.4736 -0.6453
O -1.5888 -1.1253 -0.7705
H 5.3200 -1.4868 0.9906
C -0.4887 -0.2294 -0.6386
H 3.0737 0.5324 2.2253
C -4.1420 1.0192 1.8323
H 2.8117 -2.3646 1.3306
H -5.2515 3.2926 -0.4194

**c1ccc(CO[C@@H]2CCC[C@@]34CCC[C@@H]3CC[C@@H]4C2)cc1, C20H28O**

Rotational constants (GHz): 0.711, 0.149, 0.137

49
c1ccc(CO[C@@H]2CCC[C@@]34CCC[C@@H]3CC[C@@H]4C2)cc1
H -0.4332 -0.9429 2.7148
C 1.2346 -1.4748 -5.4627
H 2.6654 -0.2145 -4.4728
H -3.0441 -0.1824 -0.0437
H -0.2353 -2.8679 -6.1725
C 1.0172 -2.7895 -3.0231
C -1.9225 1.9181 2.3831
C 1.6788 1.1813 -0.3090
H -1.3061 0.0469 5.1101
H 0.9292 -3.2883 -2.0672
H 2.6690 1.2151 -0.7681
C -1.5987 0.2845 4.0881
H -1.8428 2.9702 2.1053
H 2.6684 2.0073 1.4023
C 0.2535 -3.2032 -4.1065
H -1.1123 1.3123 -0.1345
H -0.4265 -4.0369 -3.9995
H -0.7290 -1.3035 -0.5392
C -0.4554 0.0815 3.0828
C -2.5031 0.0612 0.8710
C 0.3616 -2.5469 -5.3306
H 0.5048 0.2576 3.5711
C -1.9963 1.7442 3.8967
H 3.4997 -2.0083 -1.7528
H 0.2651 -1.1787 0.8885
H 1.3170 -0.9559 -6.4074
H 3.2123 -0.3235 -2.1899
C 0.5733 2.0314 1.8271
H 0.6690 0.0398 -1.8085
H -3.9040 0.9602 2.3038
H 2.0176 0.4119 1.6866
H 0.8241 2.4074 2.8233
H 0.3155 2.9065 1.2210
H -2.4993 -0.8356 1.4966
C -0.1538 -0.5985 0.0656
C -0.6529 1.1306 1.9462
C 1.0149 -0.1127 -0.7799
H -3.5267 1.9601 0.9128
H -1.2645 2.3958 4.3811
H -2.9781 1.9860 4.3048
C -3.1011 1.2535 1.6262
C -1.0661 0.4979 0.6016
C 2.7202 -1.2755 -1.9618
C 1.8960 -1.7127 -3.1481
O 1.9576 -1.1899 -0.7755
H -2.4421 -0.3606 3.8336
H 1.1291 2.0310 -0.7233
C 1.9953 -1.0593 -4.3725
C 1.8048 1.3702 1.2049